Calculated reaction enthalpies from bond strengths (gas phase, 298.15 K, bond dissociation enthalpies in kJ/mol, ±2 kJ/mol)

O=CC(CCCl)C(=O)O + ammonia (N) → NCCC(C=O)C(=O)O + hydrogen chloride (Cl); broken C-Cl in O=CC(CCCl)C(=O)O 361, N-H in ammonia (N) 449; formed C-N in NCCC(C=O)C(=O)O 363, Cl-H in hydrogen chloride (Cl) 431; ΔH 810 - 794 = 16 kJ/mol

O=CC(CCO)Cc1ccc(F)cc1 + hydrogen peroxide (OO) → O=CC(O)Cc1ccc(F)cc1 + ethylene glycol (OCCO); broken C-C in O=CC(CCO)Cc1ccc(F)cc1 334, O-O in hydrogen peroxide (OO) 210; formed C-O in O=CC(O)Cc1ccc(F)cc1 365, C-O in ethylene glycol (OCCO) 400; ΔH 544 - 765 = -221 kJ/mol